Conformers (computed, isolated molecules, atoms numbered as in the SMILES, hydrogens last, from a machine-learned potential, ±0.1 kcal/mol)

CO/C=C/C=C\C=C\O

conformer: shape, energy above the lowest (kcal/mol)
- 1: C1-O2-C3-C4 0°; C3-C4-C5-C6 -180°; C5-C6-C7-C8 180°; C7-C8-O9-H19 0°, 0.00
- 2: C1-O2-C3-C4 0°; C3-C4-C5-C6 -180°; C5-C6-C7-C8 -180°; C7-C8-O9-H19 180°, 0.84
- 3: C1-O2-C3-C4 -169°; C3-C4-C5-C6 -179°; C5-C6-C7-C8 178°; C7-C8-O9-H19 0°, 1.83
- 4: C1-O2-C3-C4 0°; C3-C4-C5-C6 -176°; C5-C6-C7-C8 42°; C7-C8-O9-H19 1°, 2.78
- 5: C1-O2-C3-C4 -170°; C3-C4-C5-C6 -179°; C5-C6-C7-C8 179°; C7-C8-O9-H19 179°, 2.92

N#CNC(=O)[C@H]1[C@H](O)[C@H]1Sc1nsc(OC(F)(F)F)c1Cl

- 1: C2-N3-C4-O5 -169°; N3-C4-C6-C7 167°; C6-C7-O8-H25 -155°; C7-C9-S10-C11 139°; C9-S10-C11-N12 -1°, 0.00
- 2: C2-N3-C4-O5 -6°; N3-C4-C6-C7 -150°; C6-C7-O8-H25 85°; C7-C9-S10-C11 155°; C9-S10-C11-N12 -9°; hydrogen bond N3-H···N12 2.09 Å, 0.48
- 3: C2-N3-C4-O5 -6°; N3-C4-C6-C7 -153°; C6-C7-O8-H25 -159°; C7-C9-S10-C11 154°; C9-S10-C11-N12 -8°; hydrogen bond N3-H···N12 2.13 Å, 0.80
- 4: C2-N3-C4-O5 -168°; N3-C4-C6-C7 -167°; C6-C7-O8-H25 86°; C7-C9-S10-C11 151°; C9-S10-C11-N12 -119°, 2.49
- 5: C2-N3-C4-O5 -167°; N3-C4-C6-C7 -168°; C6-C7-O8-H25 -155°; C7-C9-S10-C11 149°; C9-S10-C11-N12 -119°, 2.76

N#CNC(=O)[C@H]1[C@@H](O)[C@@H]1Sc1nsc(OC(F)(F)F)c1Cl

- 1: C2-N3-C4-O5 -171°; N3-C4-C6-C7 159°; C6-C7-O8-H25 24°; C7-C9-S10-C11 -136°; C9-S10-C11-N12 -5°; hydrogen bond O8-H···O5 1.93 Å, 0.00
- 2: C2-N3-C4-O5 -172°; N3-C4-C6-C7 159°; C6-C7-O8-H25 24°; C7-C9-S10-C11 -136°; C9-S10-C11-N12 -3°; hydrogen bond O8-H···O5 1.93 Å, 0.02
- 3: C2-N3-C4-O5 0°; N3-C4-C6-C7 -143°; C6-C7-O8-H25 -28°; C7-C9-S10-C11 -138°; C9-S10-C11-N12 1°; hydrogen bond N3-H···N12 1.99 Å; hydrogen bond O8-H···O5 2.04 Å, 1.03
- 4: C2-N3-C4-O5 0°; N3-C4-C6-C7 -142°; C6-C7-O8-H25 -29°; C7-C9-S10-C11 -139°; C9-S10-C11-N12 1°; hydrogen bond N3-H···N12 1.98 Å; hydrogen bond O8-H···O5 2.05 Å, 1.19
- 5: C2-N3-C4-O5 175°; N3-C4-C6-C7 109°; C6-C7-O8-H25 137°; C7-C9-S10-C11 70°; C9-S10-C11-N12 0°, 3.83